Proton affinities of CS(=O)(=O)C(O)C=COc1ccccc1 (calculated, gas phase, 298.15 K, ±0.6 kcal/mol)

ion formed: atom; proton affinity (kcal/mol)
CS(=O)(=[OH+])C(O)C=COc1ccccc1: O; 203.2
CS(=O)(=O)C(O)C=C[OH+]c1ccccc1: O; 195.8
CS(=O)(=O)C([OH2+])C=COc1ccccc1: O; 195.5